Geometry (computed, gas phase, Å, at the energy minimum)

19
C6H11NS
H -0.7161 2.1151 0.7301
H -1.5905 -0.9611 -2.3800
H -1.8205 0.0796 1.2574
H 2.2436 2.0043 -0.4625
N -0.0919 1.3856 1.0464
H 0.9189 -1.2387 1.0409
C 0.6043 0.6742 -0.0482
H -0.6241 -0.0519 2.5608
C 2.0822 0.9817 -0.1203
H -2.2327 -0.1381 -0.9569
C -0.5993 -1.5067 -0.5054
H 2.5855 0.3038 -0.8078
H 0.1225 -2.0770 -1.0911
C -0.7569 0.1418 1.4979
H 2.5154 0.8867 0.8740
C -1.3258 -0.5249 -1.4197
S -0.1433 0.8201 -1.7093
C 0.1267 -0.6841 0.5417
H -1.2980 -2.2103 -0.0479
SMILES: C[C@]12NC[C@H]1CCS2

41
C10H23N3O2S2Si
H 3.3868 -2.8730 0.1602
H -3.0558 -1.0586 -3.2320
C -0.7154 -0.0034 0.5642
H -2.3779 2.8285 -1.1465
H 3.5444 -1.1968 2.7448
H -2.5736 0.6047 -0.2918
Si 1.7229 -1.3013 1.0662
C -1.3643 2.6518 -1.5086
H 2.1552 -2.5096 -1.0544
H 2.3308 0.6866 -0.6742
H -0.9840 3.2669 1.6817
H -1.2169 3.2125 -2.4306
H 0.3996 2.6636 2.4171
O -0.4201 0.4640 3.1061
H 3.4111 0.3231 1.8666
H -1.3077 -1.1405 -3.4943
H -0.9663 -1.7370 -1.3083
O -2.4918 1.3350 2.0204
C 0.6508 -2.5886 1.8740
H -0.6507 3.0170 -0.7748
C -2.0909 -0.7183 -2.8614
S 0.5780 0.8104 -2.2472
H 1.1384 1.8880 -0.1867
C -1.8517 -1.1073 -1.3941
N -0.3139 2.5110 1.7175
C -1.1774 1.1720 -1.7796
C 2.8337 -0.4855 2.3200
N 0.6852 -0.1100 0.3174
C 1.2638 0.8751 -0.5678
C -1.6181 0.2242 -0.6552
N -2.0628 0.7485 -2.8403
H 1.2909 -3.3654 2.2964
H 2.2373 -0.0674 3.1311
H -1.8161 1.1586 -3.7317
H 3.4538 -1.3623 -0.7326
H 0.0603 -2.1660 2.6870
S -1.0836 1.0770 1.9926
H -2.6957 -1.6414 -0.9617
H -0.0208 -3.0716 1.1621
C 2.7736 -2.0771 -0.2672
H -1.0610 -0.9375 1.0157
SMILES: C[C@]12NCC[C@H]1[C@H](S(N)(=O)=O)N([Si](C)(C)C)CS2

41
C10H23N3O2S2Si
Si -1.2196 1.7591 -1.0093
H -0.2518 2.0879 -3.2480
O 3.4641 -0.0317 -0.6226
H -3.5346 0.8407 -0.8248
H -2.9886 1.5022 0.7112
N -0.3918 0.2745 -0.5880
H 1.8992 -3.7266 2.2581
H -0.4731 -1.7237 -1.2172
H 1.1064 1.1701 0.5133
H -1.8500 2.8409 -3.1453
H -0.7631 0.8476 2.2672
C -0.3275 3.1809 -0.2074
H 0.6947 3.2749 -0.5728
C 1.1408 -0.8961 1.0386
H 2.6412 -2.3583 0.4688
H -2.0081 -0.8630 -1.2380
H -3.4988 2.5817 -0.5937
H -0.8535 4.1068 -0.4482
H -1.7143 1.0961 -3.3420
C -0.0594 -1.1623 1.9515
C 0.9064 0.2203 0.0100
C -0.4211 -0.0022 2.8567
C -1.0752 -0.9857 -0.6910
H -0.2897 -2.7325 3.2500
H 0.3759 -3.9555 1.3852
C -2.9689 1.6540 -0.3683
H 1.9236 -0.5256 1.7026
S 2.2134 0.2695 -1.2505
C 1.0790 -3.2105 1.7630
H 2.5861 -1.6472 -2.3025
C 1.5636 -2.3118 0.6065
H 1.0928 -2.6142 -0.3244
N 0.4402 -2.2854 2.7108
H -1.2287 -0.2831 3.5321
C -1.2631 1.9659 -2.8600
H 1.6059 -0.6104 -3.1939
O 2.0237 1.4893 -1.9773
N 1.8418 -0.9647 -2.2778
S -1.5584 -1.6473 0.9483
H -0.3087 3.0927 0.8805
H 0.4494 0.2829 3.4485
SMILES: C[C@]12NCC[C@H]1[C@@H](S(N)(=O)=O)N([Si](C)(C)C)CS2

41
C15H21N3O2
H -1.5140 -1.4722 -1.3418
H -0.6511 -2.6074 2.0429
H -0.9788 -0.5128 1.0183
H 0.2522 -2.3805 -2.6496
C -2.2816 1.2895 -1.3174
H -3.4910 -0.3082 -1.4609
C 1.3103 -0.9498 -1.4459
H 1.9145 0.9394 -2.2419
H 2.0274 -2.4945 2.7537
H -1.3333 -0.0028 2.6756
H 3.0365 0.4479 3.3910
O -4.6170 1.2564 -1.1160
H 3.3092 1.1035 1.7759
N 0.6372 0.4133 2.0575
H -3.1612 3.1114 -0.5875
H 2.0782 0.8412 -0.5034
H 3.9244 -0.5002 2.1843
O 0.8625 -1.5430 -0.2314
C -1.0124 3.1006 -0.4493
N 0.1458 2.4661 -0.6230
C 0.2809 -1.3019 -2.5012
H 0.5864 -0.8425 -3.4430
H -1.7717 -0.8340 -2.9581
C 1.8095 -1.4791 0.7905
C 1.8018 -0.4171 1.8783
C -0.0901 -1.7993 2.5108
C -0.5673 -0.4248 2.0250
H 0.5942 1.1678 1.3827
C 3.0946 0.1901 2.3340
H -0.2067 -1.8869 3.5910
C 1.3878 -1.8343 2.1847
C 1.4345 0.5599 -1.3357
C -1.0998 -0.7965 -2.0978
C -1.0797 0.6008 -1.5357
C 0.1015 1.2380 -1.1635
N -3.4756 0.6707 -1.7173
H -0.9512 4.0884 -0.0102
H 2.7921 -1.8361 0.4881
H 2.2848 -1.3777 -1.7084
C -2.2508 2.5665 -0.7746
H -5.1331 1.5501 -1.8704
SMILES: C[C@]12NCC[C@H]1[C@H]2O[C@H]1CCc2c(NO)ccnc2C1

41
C15H21N3O2
H -1.1859 -2.9621 1.6926
C 1.7027 -0.1149 1.2396
H 0.5752 3.6629 -4.4671
C -1.7626 -0.8899 2.4111
H 2.9493 -1.3570 0.0253
H 0.5560 2.2313 0.1003
C 0.7583 0.5029 -3.7024
H 0.4372 0.8406 -4.6739
C 1.5309 1.8795 -0.2532
C 1.5163 -0.4513 -1.2609
H 1.3214 -1.9730 0.2009
H -1.8156 0.9111 1.5058
H -2.3528 -0.4060 4.4133
H 0.8862 -1.5649 -4.2467
O -0.0159 3.1066 -3.9544
C 2.2801 1.2474 0.9131
H -2.0388 -2.3456 -0.5228
H -0.8532 -1.0462 -0.5286
C 1.3303 0.9222 -1.3990
C -2.3599 -1.2601 3.7363
H -3.7318 -0.9599 0.4078
N 1.3637 -1.3271 -2.2662
C -1.6656 -1.4930 0.0427
H 2.2270 1.8947 1.7875
C 1.0022 -0.8404 -3.4504
H -1.8015 -2.0736 4.2006
C -2.7644 -0.4593 0.3365
C 0.9220 1.3964 -2.6541
C -1.2131 -1.9134 1.4306
H 2.0759 2.7579 -0.6058
N 0.7596 2.7820 -2.8133
H 3.3329 1.1195 0.6527
H 2.1950 -0.5318 2.1247
H 0.3109 -1.4136 2.9763
H -3.3937 -1.5801 3.6061
C 1.8980 -1.0585 0.0642
H -2.8448 0.3198 -0.4210
O 0.3256 0.0993 1.5471
N -2.4512 0.1352 1.6462
C -0.2878 -0.9794 2.1801
H 0.2818 3.1919 -2.0213
SMILES: C[C@]12NCC[C@H]1[C@H]2O[C@@H]1CCc2c(NO)ccnc2C1

41
C15H21N3O2
H 0.4381 1.4621 -0.3945
H -3.4863 2.6308 0.7276
H 4.3532 0.5781 -1.4566
O 0.8686 -1.1791 -0.5699
C -1.1601 -2.1344 1.0829
C -1.8346 -0.7890 1.0035
H -1.7738 -3.1366 -0.7292
C -1.9217 -0.0656 -0.1844
C -1.3493 -0.6154 -1.4631
H 1.6362 3.2302 -1.7367
C -0.2965 -1.6839 -1.2173
H -1.7854 -2.8208 1.6583
H 0.9798 2.2052 -3.0148
C -3.0221 1.6578 0.8294
H 1.9016 -0.0344 1.3975
H 3.0408 1.0633 -3.3254
H -3.4021 1.5139 2.9445
O -2.5345 -0.1271 4.4954
H 3.6780 2.6381 -2.8560
N -2.3293 -0.9393 3.3520
H -0.0028 -2.1324 -2.1736
C -0.8594 -2.7387 -0.2852
H -3.3065 -0.5237 4.9061
C -2.3741 -0.2031 2.1570
C 2.5240 0.6405 -0.5328
N 3.6154 1.2457 -1.2708
H -0.1538 -3.5620 -0.1797
C 2.7818 0.3910 0.9212
H -0.2195 -2.0251 1.6327
H -1.4297 -1.3846 3.4787
C 3.0700 1.8009 -2.5172
H -0.9547 0.2120 -2.0493
N -2.5016 1.1401 -0.2814
H 3.0450 1.3262 1.4135
H 3.6080 -0.3096 1.0521
H -2.1550 -1.0606 -2.0533
H 1.8366 -0.5469 -2.3095
C 1.5656 -0.2237 -1.3063
C 1.2549 1.2399 -1.0670
C -2.9870 1.0390 2.0709
C 1.6423 2.2214 -2.1494
SMILES: C[C@]12NCC[C@H]1[C@@H]2O[C@H]1CCc2c(NO)ccnc2C1